Dissociation curves, computed (isolated molecules, molecules kept rigid in the shapes that they have in contact, zero with the same shapes far apart, machine-learned potential, ±0.1 kcal/mol):

**C#C[C@@H](C)CC and O=c1cc[nH]c(=O)[nH]1, C···H**

distance (Å): energy (kcal/mol)
1.86: -3.0
2.06: -6.2
2.26: -6.9
2.46: -6.5
2.66: -5.6
2.96: -4.3
3.26: -3.1
3.76: -1.8
4.26: -1.0
5.26: -0.4
6.26: -0.1
8.26: 0.0

**C#N and N#Cc1ccccc1, H···N**

1.76: -3.0
1.96: -5.4
2.16: -5.9
2.36: -5.6
2.56: -5.0
2.86: -4.1
3.16: -3.3
3.66: -2.3
4.16: -1.7
5.16: -1.0
6.16: -0.6
8.16: -0.3

**CCC(=O)O and CO, H···O**

1.36: -3.7
1.56: -10.4
1.76: -11.8
1.96: -11.0
2.16: -9.5
2.46: -7.2
2.76: -5.2
3.26: -3.0
3.76: -1.8
4.76: -0.7
5.76: -0.3
7.76: -0.1

**[SiH3]OCS and CNC(C)=O, Si···O**

2.91: -5.1
3.11: -6.2
3.31: -6.5
3.51: -6.3
3.71: -5.8
4.01: -4.9
4.31: -3.9
4.81: -2.6
5.31: -1.7
6.31: -0.7
7.31: -0.3
9.31: -0.1